A distorted molecule, calculated positions (Å) and forces (eV/Å, ±0.009). Atoms in the order of the SMILES, hydrogens last

**CO/C(C)=C/C(C)(C)C**

Energy above the relaxed shape: 10.430 eV

C1: at (0.166, 1.580, -2.812); force (2.039, -7.256, -0.590)
O2: at (1.168, 0.733, -2.123); force (1.236, 3.644, -5.335)
C3: at (0.982, 0.221, -0.942); force (6.722, 0.017, -2.966)
C4: at (2.366, -0.332, -0.602); force (-7.084, 5.485, 9.278)
C5: at (-0.151, 0.171, -0.485); force (-12.207, 2.086, 5.713)
C6: at (-0.624, -0.249, 0.999); force (-1.248, -2.987, -5.804)
C7: at (0.078, 0.329, 2.096); force (2.532, 3.511, -1.787)
C8: at (-2.273, -0.080, 1.096); force (16.756, 13.852, 23.249)
C9: at (-0.214, -1.832, 0.871); force (-5.129, -0.092, 0.504)
H10: at (0.333, 1.719, -3.814); force (2.127, 1.609, -1.916)
H11: at (-0.549, 0.837, -3.032); force (-1.871, -1.013, 0.162)
H12: at (-0.310, 2.195, -2.249); force (-2.149, 4.672, 3.461)
H13: at (2.148, -0.579, 0.471); force (1.401, -0.147, -0.734)
H14: at (3.002, 0.402, -0.702); force (3.518, 3.399, -0.588)
H15: at (2.439, -1.076, -1.096); force (1.685, -9.339, -6.262)
H16: at (-1.235, 0.747, -1.035); force (3.812, -1.819, 1.291)
H17: at (0.154, 1.404, 2.215); force (-1.105, 0.648, -0.473)
H18: at (1.122, 0.196, 2.093); force (1.623, -0.964, -0.649)
H19: at (-0.144, -0.007, 2.983); force (-1.951, -2.105, 4.808)
H20: at (-2.438, 1.119, 1.002); force (0.295, -2.737, 0.586)
H21: at (-2.668, -0.410, 0.507); force (-13.743, -12.281, -19.851)
H22: at (-2.409, -0.423, 2.286); force (-0.564, 0.811, -3.472)
H23: at (0.839, -2.117, 0.932); force (-0.338, 0.170, -1.041)
H24: at (-0.634, -2.166, 1.801); force (0.030, -0.810, 1.015)
H25: at (-1.143, -2.419, 0.137); force (3.610, 1.650, 1.401)